Calculated vibrations (gas phase, harmonic):

CN(c1ccccc1)[C@H]1O[C@H](CCO)S[C@@H]2CCC[C@H]21, C16H23NO2S

Vibrational wavenumbers, cm⁻¹: 9, 30, 49, 67, 72, 112, 124, 133, 136, 157, 184, 199, 228, 266, 286, 316, 327, 356, 367, 369, 412, 423, 438, 461, 483, 487, 524, 565, 621, 626, 634, 706, 730, 755, 762, 765, 802, 823, 830, 845, 893, 899, 911, 916, 926, 967, 974, 978, 982, 995, 996, 1009, 1027, 1058, 1070, 1079, 1109, 1115, 1119, 1138, 1143, 1150, 1164, 1178, 1193, 1203, 1215, 1225, 1256, 1257, 1265, 1279, 1286, 1298, 1320, 1328, 1334, 1342, 1348, 1352, 1359, 1380, 1395, 1399, 1410, 1425, 1444, 1451, 1469, 1470, 1494, 1495, 1500, 1509, 1516, 1527, 1537, 1543, 1627, 1654, 2983, 3005, 3009, 3016, 3045, 3050, 3062, 3064, 3065, 3073, 3084, 3096, 3101, 3101, 3114, 3126, 3183, 3190, 3209, 3216, 3224, 3227, 3799
Zero-point energy: 233.6 kcal/mol
Entropy at 298.15 K (vibrations below 60 cm^-1 counted as 60): 588.6 J/(mol K)
Rotational constants (GHz): 0.473, 0.241, 0.180

CN(c1ccccc1)[C@H]1OCC[C@H]2NCCCO[C@@H]2S1, C15H22N2O2S

Vibrational wavenumbers, cm⁻¹: 41, 46, 60, 70, 87, 121, 146, 176, 215, 228, 236, 249, 268, 274, 286, 304, 340, 371, 385, 406, 419, 433, 459, 487, 501, 518, 530, 554, 596, 610, 625, 698, 706, 715, 765, 773, 799, 823, 850, 855, 882, 902, 928, 960, 968, 985, 998, 1002, 1017, 1021, 1033, 1048, 1065, 1073, 1098, 1098, 1126, 1137, 1142, 1155, 1156, 1171, 1182, 1189, 1196, 1216, 1228, 1238, 1274, 1280, 1292, 1302, 1318, 1323, 1337, 1340, 1342, 1354, 1383, 1388, 1391, 1394, 1408, 1421, 1427, 1458, 1473, 1484, 1487, 1492, 1501, 1502, 1504, 1512, 1530, 1533, 1629, 1647, 2993, 3011, 3019, 3020, 3030, 3033, 3042, 3048, 3050, 3071, 3085, 3088, 3089, 3101, 3102, 3138, 3178, 3187, 3201, 3213, 3222, 3522
Zero-point energy: 226.5 kcal/mol
Entropy at 298.15 K (vibrations below 60 cm^-1 counted as 60): 566.2 J/(mol K)
Rotational constants (GHz): 0.436, 0.304, 0.240

CN(c1ccccc1)[C@H]1OCC[C@@H]2NCCCO[C@H]2S1, C15H22N2O2S

Vibrational wavenumbers, cm⁻¹: 23, 31, 41, 89, 95, 132, 149, 170, 182, 204, 241, 259, 289, 293, 311, 334, 343, 358, 372, 400, 417, 422, 436, 449, 490, 505, 553, 569, 600, 624, 627, 707, 731, 756, 770, 806, 810, 839, 855, 870, 876, 906, 928, 953, 978, 979, 994, 996, 1006, 1013, 1017, 1048, 1052, 1089, 1094, 1107, 1134, 1137, 1141, 1146, 1155, 1166, 1173, 1173, 1205, 1236, 1246, 1254, 1267, 1275, 1282, 1304, 1317, 1338, 1340, 1350, 1358, 1367, 1382, 1386, 1390, 1405, 1407, 1419, 1429, 1458, 1466, 1488, 1490, 1495, 1504, 1506, 1513, 1517, 1524, 1538, 1630, 1652, 2963, 2979, 2993, 3010, 3015, 3020, 3036, 3047, 3050, 3086, 3087, 3102, 3105, 3111, 3113, 3156, 3178, 3186, 3195, 3208, 3218, 3525
Zero-point energy: 226.6 kcal/mol
Entropy at 298.15 K (vibrations below 60 cm^-1 counted as 60): 565.4 J/(mol K)
Rotational constants (GHz): 0.546, 0.196, 0.168

CN(c1ccccc1)c1cc(Cc2cnccn2)c[nH]1, C16H16N4

Vibrational wavenumbers, cm⁻¹: 11, 16, 24, 40, 58, 69, 98, 169, 184, 215, 233, 278, 300, 349, 355, 379, 413, 418, 436, 477, 490, 519, 541, 600, 623, 632, 648, 676, 704, 713, 727, 758, 764, 789, 830, 832, 846, 856, 882, 893, 927, 956, 977, 986, 990, 994, 998, 1010, 1035, 1051, 1078, 1096, 1118, 1121, 1135, 1147, 1154, 1173, 1197, 1207, 1209, 1230, 1262, 1270, 1318, 1326, 1336, 1347, 1365, 1380, 1431, 1444, 1458, 1467, 1479, 1491, 1497, 1510, 1522, 1538, 1556, 1580, 1625, 1628, 1637, 1654, 3005, 3052, 3082, 3104, 3148, 3168, 3176, 3179, 3186, 3195, 3198, 3208, 3218, 3246, 3260, 3680
Zero-point energy: 184.2 kcal/mol
Entropy at 298.15 K (vibrations below 60 cm^-1 counted as 60): 558.0 J/(mol K)
Rotational constants (GHz): 0.540, 0.200, 0.167

CN(c1ccccc1)c1ccc2nsnc2c1, C13H11N3S

Vibrational wavenumbers, cm⁻¹: 33, 49, 73, 103, 151, 200, 236, 255, 270, 317, 348, 361, 418, 430, 456, 484, 537, 544, 560, 601, 625, 658, 674, 711, 726, 773, 782, 828, 833, 849, 850, 853, 868, 898, 928, 973, 986, 988, 1004, 1018, 1046, 1084, 1104, 1146, 1154, 1162, 1172, 1194, 1243, 1262, 1306, 1324, 1343, 1358, 1365, 1403, 1460, 1485, 1494, 1500, 1515, 1531, 1543, 1561, 1631, 1646, 1664, 2994, 3096, 3153, 3181, 3184, 3193, 3197, 3200, 3210, 3217, 3231
Zero-point energy: 135.5 kcal/mol
Entropy at 298.15 K (vibrations below 60 cm^-1 counted as 60): 482.8 J/(mol K)
Rotational constants (GHz): 1.319, 0.207, 0.191

CN(c1ccccc1)c1ccccn1, C12H12N2

Vibrational wavenumbers, cm⁻¹: 40, 46, 89, 111, 162, 208, 238, 327, 333, 398, 415, 419, 474, 533, 579, 619, 626, 635, 711, 747, 752, 779, 792, 853, 875, 902, 931, 980, 988, 998, 1002, 1004, 1019, 1046, 1064, 1094, 1106, 1124, 1147, 1163, 1170, 1174, 1192, 1292, 1294, 1314, 1344, 1358, 1396, 1452, 1472, 1487, 1490, 1508, 1526, 1540, 1610, 1631, 1642, 1654, 3026, 3116, 3160, 3170, 3181, 3186, 3188, 3194, 3200, 3210, 3212, 3218
Zero-point energy: 134.3 kcal/mol
Entropy at 298.15 K (vibrations below 60 cm^-1 counted as 60): 446.8 J/(mol K)
Rotational constants (GHz): 1.633, 0.436, 0.378